## Computed geometry and vibrations (isolated molecules, Å, at the energy minimum)

### CCN1CC[C@]23CCCCN[C@H]2[C@@H](Cc2ccccc2)C[C@@H]13, C20H30N2

52
CCN1CC[C@]23CCCCN[C@H]2[C@@H](Cc2ccccc2)C[C@@H]13
C -0.63 5.48 -0.51
C -0.10 4.15 -1.02
N -0.26 3.10 -0.03
C 0.62 3.27 1.16
C 1.17 1.87 1.51
C 0.23 0.94 0.74
C -1.13 0.78 1.47
C -1.04 0.35 2.93
C -0.52 -1.07 3.17
C 0.71 -1.45 2.35
N 0.38 -1.55 0.93
C 0.69 -0.39 0.13
C -0.03 -0.42 -1.29
C -0.99 -1.60 -1.53
C -0.31 -2.92 -1.77
C -0.52 -4.01 -0.93
C 0.12 -5.23 -1.17
C 0.97 -5.37 -2.25
C 1.18 -4.29 -3.11
C 0.55 -3.08 -2.87
C -0.74 0.95 -1.45
C 0.10 1.79 -0.52
H -1.68 5.39 -0.24
H -0.53 6.25 -1.28
H -0.08 5.82 0.36
H 0.96 4.26 -1.31
H -0.65 3.85 -1.91
H 0.05 3.70 1.98
H 1.44 3.97 0.94
H 1.23 1.71 2.58
H 2.18 1.75 1.11
H -1.65 1.74 1.42
H -1.74 0.06 0.93
H -0.42 1.06 3.48
H -2.04 0.42 3.37
H -0.31 -1.20 4.23
H -1.30 -1.79 2.90
H 1.07 -2.42 2.69
H 1.53 -0.74 2.54
H 0.83 -2.36 0.53
H 1.77 -0.30 -0.05
H 0.75 -0.48 -2.04
H -1.59 -1.35 -2.41
H -1.67 -1.69 -0.68
H -1.18 -3.90 -0.08
H -0.06 -6.06 -0.50
H 1.47 -6.32 -2.44
H 1.84 -4.40 -3.96
H 0.71 -2.25 -3.54
H -1.78 0.90 -1.11
H -0.74 1.28 -2.49
H 1.11 1.82 -0.97

Vibrational wavenumbers, cm⁻¹: 28, 37, 58, 70, 89, 97, 107, 129, 165, 198, 210, 233, 249, 262, 282, 299, 330, 342, 354, 374, 392, 407, 413, 424, 470, 506, 525, 543, 575, 596, 607, 620, 628, 667, 712, 726, 752, 781, 807, 819, 821, 826, 834, 861, 870, 889, 896, 909, 932, 949, 953, 963, 982, 989, 1001, 1004, 1014, 1018, 1028, 1044, 1050, 1069, 1079, 1085, 1096, 1111, 1122, 1134, 1152, 1166, 1170, 1178, 1181, 1197, 1200, 1203, 1220, 1225, 1231, 1240, 1249, 1266, 1275, 1288, 1298, 1300, 1310, 1313, 1320, 1334, 1337, 1346, 1356, 1363, 1366, 1376, 1387, 1391, 1392, 1397, 1404, 1415, 1420, 1443, 1471, 1478, 1487, 1488, 1491, 1495, 1498, 1499, 1508, 1511, 1514, 1519, 1529, 1532, 1630, 1652, 2843, 2908, 2938, 2978, 2992, 3021, 3023, 3036, 3041, 3042, 3044, 3052, 3054, 3062, 3062, 3065, 3068, 3079, 3094, 3097, 3104, 3118, 3125, 3128, 3165, 3174, 3184, 3192, 3205, 3549
Zero-point energy: 1237.3 kJ/mol
Entropy at 298.15 K (vibrations below 60 cm^-1 counted as 60): 596.5 J/(mol K)
Rotational constants (GHz): 0.529, 0.170, 0.140

### NC[C@H]1C[C@]2(O)CCCN[C@H]12, C8H16N2O

27
NC[C@H]1C[C@]2(O)CCCN[C@H]12
N 0.43 3.11 0.05
C -0.71 2.43 -0.57
C -0.72 0.98 -0.14
C -1.66 -0.02 -0.86
C -0.53 -1.06 -0.77
O -0.41 -1.88 -1.92
C -0.61 -1.89 0.51
C 0.78 -2.18 1.08
C 1.50 -0.87 1.34
N 1.68 -0.16 0.08
C 0.46 0.10 -0.64
H 0.27 3.18 1.05
H 0.51 4.06 -0.29
H -1.68 2.89 -0.35
H -0.57 2.47 -1.65
H -0.84 0.91 0.94
H -1.82 0.27 -1.90
H -2.61 -0.27 -0.40
H 0.47 -2.28 -1.90
H -1.18 -1.34 1.26
H -1.16 -2.80 0.29
H 1.37 -2.77 0.37
H 0.70 -2.75 2.00
H 2.49 -1.05 1.77
H 0.93 -0.29 2.08
H 2.18 0.71 0.22
H 0.72 0.45 -1.64

Vibrational wavenumbers, cm⁻¹: 82, 99, 151, 166, 195, 242, 260, 297, 340, 376, 388, 432, 450, 491, 530, 609, 634, 748, 764, 832, 854, 873, 894, 923, 935, 988, 1004, 1032, 1043, 1049, 1060, 1077, 1085, 1129, 1140, 1176, 1200, 1207, 1229, 1242, 1248, 1284, 1298, 1314, 1331, 1346, 1352, 1373, 1387, 1399, 1429, 1436, 1483, 1488, 1493, 1499, 1517, 1519, 1658, 2936, 2980, 3031, 3034, 3041, 3051, 3064, 3067, 3083, 3086, 3093, 3129, 3498, 3537, 3584, 3820
Zero-point energy: 640.7 kJ/mol
Entropy at 298.15 K (vibrations below 60 cm^-1 counted as 60): 420.0 J/(mol K)
Rotational constants (GHz): 1.630, 0.923, 0.714

### NC[C@H]1C[C@]2(O)CCCN[C@@H]12, C8H16N2O

27
NC[C@H]1C[C@]2(O)CCCN[C@@H]12
N -1.93 -0.01 2.54
C -1.09 -1.06 1.95
C 0.23 -0.46 1.56
C 1.22 -1.37 0.75
C 0.71 -0.69 -0.54
O -0.42 -1.43 -0.99
C 1.47 -0.16 -1.74
C 0.49 0.80 -2.44
C -0.22 1.80 -1.51
N -0.84 1.14 -0.35
C 0.25 0.48 0.32
H -2.87 -0.36 2.69
H -1.58 0.25 3.44
H -1.60 -1.47 1.08
H -0.91 -1.90 2.64
H 0.67 0.00 2.44
H 2.26 -1.13 0.97
H 1.06 -2.44 0.80
H -1.13 -0.78 -1.05
H 1.78 -0.96 -2.42
H 2.37 0.37 -1.40
H -0.26 0.20 -2.95
H 1.02 1.37 -3.21
H -0.99 2.32 -2.08
H 0.52 2.55 -1.17
H -1.34 1.79 0.24
H 1.10 1.16 0.46

Vibrational wavenumbers, cm⁻¹: 96, 115, 174, 207, 240, 274, 302, 329, 360, 388, 424, 472, 490, 544, 604, 656, 688, 787, 811, 833, 840, 846, 877, 898, 944, 961, 980, 1023, 1029, 1048, 1070, 1084, 1092, 1106, 1165, 1173, 1190, 1213, 1229, 1245, 1268, 1287, 1290, 1315, 1327, 1366, 1371, 1378, 1383, 1398, 1419, 1436, 1442, 1475, 1487, 1496, 1510, 1525, 1657, 2944, 2956, 2981, 3037, 3042, 3053, 3070, 3088, 3091, 3102, 3133, 3135, 3498, 3542, 3584, 3656
Zero-point energy: 643.3 kJ/mol
Entropy at 298.15 K (vibrations below 60 cm^-1 counted as 60): 405.7 J/(mol K)
Rotational constants (GHz): 1.906, 0.916, 0.749

### NC[C@H]1C[C@@]2(O)CCCN[C@H]12, C8H16N2O

27
NC[C@H]1C[C@@]2(O)CCCN[C@H]12
N -1.14 2.69 -1.47
C 0.18 2.11 -1.69
C 0.12 0.63 -1.40
C 1.45 -0.19 -1.25
C 0.72 -1.00 -0.15
O -0.02 -2.01 -0.81
C 1.23 -1.51 1.18
C -0.04 -1.78 2.01
C -1.06 -0.63 2.02
N -1.41 -0.19 0.65
C -0.17 0.22 0.05
H -1.80 2.32 -2.14
H -1.12 3.69 -1.61
H 0.88 2.58 -1.00
H 0.56 2.27 -2.71
H -0.55 0.12 -2.09
H 1.80 -0.76 -2.10
H 2.25 0.43 -0.85
H -0.94 -1.89 -0.53
H 1.82 -2.42 1.07
H 1.85 -0.75 1.65
H -0.52 -2.68 1.62
H 0.23 -1.99 3.05
H -0.64 0.21 2.59
H -1.96 -0.96 2.52
H -2.08 0.57 0.69
H 0.37 0.94 0.69

Vibrational wavenumbers, cm⁻¹: 84, 109, 170, 209, 249, 269, 301, 337, 356, 401, 427, 454, 491, 530, 549, 632, 648, 786, 811, 840, 841, 854, 899, 924, 944, 977, 990, 1012, 1032, 1054, 1081, 1090, 1099, 1127, 1161, 1166, 1185, 1211, 1238, 1244, 1250, 1283, 1293, 1311, 1323, 1350, 1371, 1377, 1387, 1392, 1426, 1439, 1452, 1482, 1486, 1495, 1510, 1520, 1658, 2937, 2957, 2986, 3037, 3052, 3053, 3062, 3087, 3088, 3091, 3102, 3144, 3497, 3525, 3584, 3691
Zero-point energy: 642.9 kJ/mol
Entropy at 298.15 K (vibrations below 60 cm^-1 counted as 60): 408.4 J/(mol K)
Rotational constants (GHz): 1.889, 0.853, 0.695

### C=Cc1cnnn1/C=N/O, C5H6N4O

16
C=Cc1cnnn1/C=N/O
C 1.80 0.12 1.94
C 0.69 -0.03 1.21
C 0.73 -0.35 -0.21
C 1.73 -0.84 -1.01
N 1.28 -0.98 -2.28
N 0.04 -0.60 -2.33
N -0.32 -0.21 -1.08
C -1.63 0.25 -0.94
N -2.07 0.66 0.18
O -3.40 1.05 0.03
H 2.79 0.06 1.50
H 1.73 0.33 3.00
H -0.28 0.07 1.66
H 2.73 -1.12 -0.74
H -2.20 0.21 -1.86
H -3.62 1.37 0.91

Vibrational wavenumbers, cm⁻¹: 42, 70, 144, 151, 220, 248, 353, 374, 387, 424, 527, 597, 675, 698, 739, 851, 882, 941, 949, 975, 1012, 1017, 1068, 1129, 1146, 1218, 1290, 1301, 1330, 1346, 1425, 1459, 1506, 1583, 1678, 1715, 3158, 3194, 3221, 3255, 3279, 3848
Zero-point energy: 307.6 kJ/mol
Entropy at 298.15 K (vibrations below 60 cm^-1 counted as 60): 399.4 J/(mol K)
Rotational constants (GHz): 1.945, 1.096, 0.703

### C=Cc1cnnn1/C=N\O, C5H6N4O

16
C=Cc1cnnn1/C=N\O
C -0.46 0.89 2.66
C 0.12 0.20 1.68
C -0.02 0.56 0.28
C -0.26 1.77 -0.34
N -0.28 1.59 -1.69
N -0.06 0.34 -1.95
N 0.10 -0.31 -0.77
C 0.34 -1.70 -0.71
N 0.51 -2.51 -1.68
O 0.46 -2.05 -2.97
H -1.10 1.74 2.46
H -0.31 0.61 3.69
H 0.74 -0.66 1.92
H -0.40 2.74 0.10
H 0.38 -2.11 0.28
H 0.25 -1.09 -2.96

Vibrational wavenumbers, cm⁻¹: 48, 73, 154, 182, 240, 269, 320, 491, 555, 589, 616, 694, 700, 722, 741, 823, 855, 876, 953, 979, 1002, 1006, 1063, 1121, 1152, 1267, 1298, 1330, 1340, 1385, 1419, 1470, 1574, 1591, 1661, 1682, 3160, 3181, 3248, 3258, 3283, 3449
Zero-point energy: 310.0 kJ/mol
Entropy at 298.15 K (vibrations below 60 cm^-1 counted as 60): 388.8 J/(mol K)
Rotational constants (GHz): 2.647, 0.993, 0.727